Distorted molecules: calculated positions (Å) and forces (eV/Å, ±0.009); atoms in the order of the SMILES, hydrogens last

C[Si](C)(C)[C@@H](O)[C@@H](O)CB(O)O

Energy above the relaxed shape: 0.29 eV

atom x y z Fx Fy Fz
C1 2.83 0.44 -1.36 -1.56 -1.41 -0.47
Si2 1.52 0.19 -0.01 0.29 0.53 -0.99
C3 1.98 1.16 1.47 -1.27 1.30 0.27
C4 1.38 -1.62 0.34 -0.20 -0.48 1.69
C5 -0.13 0.85 -0.70 0.24 0.04 -1.11
O6 -0.59 -0.14 -1.67 -0.42 0.41 0.13
C7 -1.25 1.20 0.25 -0.24 0.28 0.01
O8 -2.33 1.84 -0.47 1.12 0.00 0.54
C9 -1.74 -0.02 1.03 -0.49 0.62 0.02
B10 -2.34 -1.15 0.11 0.20 1.42 1.02
O11 -2.01 -2.44 0.20 0.08 -1.63 -0.44
O12 -3.41 -0.78 -0.62 -1.20 -0.63 -1.24
H13 2.96 1.45 -1.65 0.09 0.85 -0.15
H14 2.49 -0.14 -2.26 0.40 0.54 0.77
H15 3.77 0.03 -1.05 0.59 -0.20 0.17
H16 2.08 2.25 1.27 -0.18 -0.51 -0.13
H17 2.92 0.88 1.85 1.44 -0.61 0.58
H18 1.26 1.07 2.29 0.12 -0.06 -0.18
H19 0.85 -2.16 -0.41 -0.21 -0.26 -0.71
H20 2.35 -2.09 0.51 0.05 0.08 -0.19
H21 0.82 -1.81 1.30 0.35 0.29 -0.59
H22 0.10 1.76 -1.28 0.09 -0.05 0.33
H23 -1.29 0.32 -2.17 0.37 -0.34 0.22
H24 -0.85 1.95 0.95 -0.15 0.03 -0.07
H25 -2.96 1.15 -0.66 -0.57 -0.42 -0.19
H26 -2.54 0.37 1.68 0.25 -0.37 -0.11
H27 -0.94 -0.36 1.68 0.13 -0.09 0.12
H28 -1.20 -2.61 0.65 0.30 -0.04 0.25
H29 -3.80 -1.52 -1.13 0.38 0.71 0.48

C=C[C@@H](N/C=C\F)c1ccc(Cl)cc1

Energy above the relaxed shape: 2.94 eV

atom x y z Fx Fy Fz
C1 1.26 -2.96 -0.81 -0.01 -0.02 0.05
C2 0.49 -2.15 -0.08 0.01 0.01 0.00
C3 -0.02 -0.83 -0.58 -0.17 -0.02 0.08
N4 -1.48 -0.86 -0.54 0.00 -0.09 -0.01
C5 -2.15 0.24 -1.09 0.01 0.01 -0.02
C6 -3.30 0.17 -1.74 0.00 0.00 0.00
F7 -3.88 -1.03 -1.98 0.00 0.01 0.00
C8 0.51 0.30 0.27 -0.89 -1.22 -0.64
C9 1.67 0.97 -0.11 -3.93 -5.83 -3.75
C10 1.95 1.81 0.77 12.89 7.76 -3.85
C11 1.59 2.30 1.87 -4.10 0.98 6.13
Cl12 2.26 3.55 2.87 0.14 -0.32 -0.61
C13 0.43 1.65 2.28 -0.92 0.14 1.25
C14 -0.10 0.65 1.47 -0.12 -0.04 0.04
H15 1.62 -3.90 -0.41 -0.01 0.02 -0.01
H16 1.54 -2.71 -1.82 0.01 0.00 -0.03
H17 0.21 -2.41 0.93 0.00 0.00 0.00
H18 0.35 -0.68 -1.61 0.01 0.01 0.00
H19 -1.85 -1.74 -0.89 -0.01 0.03 0.00
H20 -1.71 1.21 -0.91 -0.01 -0.01 0.00
H21 -3.87 1.01 -2.11 0.00 0.00 0.00
H22 2.16 0.71 -1.05 0.25 0.40 0.28
H23 3.12 2.49 0.38 -2.99 -1.70 1.05
H24 -0.04 1.93 3.21 -0.17 -0.11 0.06
H25 -1.01 0.14 1.77 0.01 0.00 -0.01

COc1ccc(CC(=O)COC(F)(F)F)cc1

Energy above the relaxed shape: 0.35 eV

atom x y z Fx Fy Fz
C1 4.19 0.23 1.25 0.03 -0.01 0.03
O2 3.11 -0.25 2.01 -0.04 0.00 -0.01
C3 1.86 0.06 1.57 0.05 0.02 -0.02
C4 0.80 -0.43 2.34 0.00 -0.02 0.03
C5 -0.50 -0.16 1.97 -0.03 -0.02 0.01
C6 -0.79 0.61 0.84 0.00 0.00 -0.01
C7 -2.23 0.85 0.44 0.02 -0.03 -0.01
C8 -2.84 -0.44 -0.04 0.07 0.45 -0.06
O9 -3.68 -1.05 0.58 0.13 -0.05 -0.18
C10 -2.30 -1.05 -1.32 0.50 0.12 -0.84
O11 -1.77 -0.04 -2.26 -3.98 1.50 5.95
C12 -1.10 -0.42 -3.23 2.25 -1.41 -3.33
F13 -0.74 0.65 -3.92 0.38 0.27 -0.61
F14 0.00 -1.08 -2.87 0.68 -0.43 -0.19
F15 -1.80 -1.23 -4.03 -0.02 -0.47 -0.64
C16 0.27 1.08 0.08 0.03 0.01 -0.01
C17 1.59 0.82 0.43 -0.05 -0.02 0.04
H18 4.17 -0.17 0.23 0.00 0.00 -0.01
H19 5.09 -0.12 1.75 -0.02 0.01 -0.02
H20 4.20 1.32 1.20 0.00 0.01 0.00
H21 1.03 -1.01 3.22 0.00 0.01 -0.01
H22 -1.32 -0.54 2.57 0.02 0.00 0.00
H23 -2.27 1.60 -0.35 0.00 -0.02 -0.01
H24 -2.82 1.19 1.29 -0.01 0.01 0.00
H25 -3.09 -1.62 -1.81 0.03 0.06 -0.06
H26 -1.47 -1.72 -1.05 -0.05 0.00 0.00
H27 0.07 1.67 -0.81 0.00 0.00 -0.01
H28 2.39 1.21 -0.18 0.02 0.01 -0.02